## Calculated tautomeric equilibria (gas phase, 298.15 K, ±0.5 kcal/mol)

tautomer A	tautomer B	ΔH (A to B) (kcal/mol)	ΔG (A to B) (kcal/mol)
O=C(COC(F)(F)F)NO	O=NC(O)COC(F)(F)F	24.7	24.8
O=C(COC(F)(F)F)NO	ONC(O)=COC(F)(F)F	22.0	22.1
O=C(COC(F)(F)F)NO	ON=C(O)COC(F)(F)F	3.0	3.1
O=C(O)CC(O)Cc1ccccc1	OC(O)=CC(O)Cc1ccccc1	23.3	23.1
CCC1CCC(N(C)C)C1=O	CCC1CCC(N(C)C)=C1O	6.3	5.8
CCC1CCC(N(C)C)C1=O	CCC1=C(O)C(N(C)C)CC1	5.7	5.2